Geometry, calculated (gas phase, Å, at the energy minimum):

33
C13H19N
C 2.3662 1.0663 -0.4326
H -2.7678 -1.0204 0.1389
H 2.1955 1.3605 -2.5608
H 1.2727 -0.7894 -2.1934
H 3.0586 0.2415 -0.6190
H -2.5355 -0.2352 -2.2268
H 0.8390 1.5777 0.9984
C -1.4035 0.5967 -0.5124
H -1.5173 -2.5405 2.3656
H -3.3039 0.6450 0.6457
H 1.3422 -1.3415 0.2960
C 0.7785 2.5197 -1.6317
H -0.2447 -3.0460 1.1654
H 0.2797 -1.5451 3.8279
C -2.5722 0.5189 -1.4527
C 0.5197 -1.7423 2.7944
C 1.4910 0.7303 0.7676
C -0.5550 -2.3376 1.9208
H 2.9638 1.9580 -0.2442
C -0.1397 -0.9083 1.7352
N 0.2120 3.5263 -1.5653
H 1.5375 -2.0598 2.6163
C 0.6470 -0.5182 0.5116
H -3.0587 1.4391 -1.7365
C 1.5277 1.2587 -1.7032
H -1.1605 1.5912 -0.1655
H 2.1155 0.5683 1.6476
H -0.0253 0.2284 -2.8067
C -0.2420 -0.3466 -0.7323
H -0.6791 -1.3256 -0.9594
C 0.6145 0.0465 -1.9424
C -2.7153 0.0453 -0.0320
H -0.8407 -0.1620 2.0855
SMILES: N#C[C@H]1CC[C@@H](C2CC2)[C@@H](C2CC2)C1

26
C8H14FNO2
O 1.0786 -1.0734 -1.8819
H 2.2413 -1.3307 0.2011
H -3.0626 1.3639 -0.0937
H 2.6891 0.5070 1.7524
O -2.5163 1.3308 -0.8812
C 1.6542 0.2093 1.5876
H 1.4993 1.1313 -0.3547
H -1.2013 2.7053 -0.0466
F 2.1281 -2.0545 2.0713
C -0.0804 -0.8332 -1.5883
C 0.9654 1.1447 0.5993
H 0.9958 2.1700 0.9728
C -1.1915 1.7243 -0.5276
H -0.3360 -1.7211 1.7354
H -0.9905 0.7246 1.3449
N -1.0463 -0.6540 -2.5273
H -1.9229 -0.2355 -2.2631
H -1.6194 -1.0217 -0.1454
H -0.7459 -0.5927 -3.4839
H -0.6573 1.8269 -1.4713
C -0.4839 0.7220 0.3712
C -0.5691 -0.7269 -0.1495
C 1.6116 -1.2142 1.0795
H 0.2210 -2.6768 0.3639
C 0.1968 -1.6710 0.7821
H 1.1421 0.2458 2.5529
SMILES: NC(=O)[C@H]1C[C@H](F)CC[C@H]1CO

26
C8H14FNO2
H 2.0512 -0.2639 -0.3882
C -1.1279 -0.7788 -1.1829
H 0.4262 1.0813 -2.5881
H -2.3347 -0.4294 3.0924
H -0.0398 -1.2774 0.5984
H -1.7763 0.0254 -1.5343
F 0.7504 -2.0894 -1.7720
C 0.0169 -0.9553 -2.1542
H -0.3582 -1.1616 -3.1569
H 1.8021 0.0080 -2.8222
C 1.4407 0.5654 -0.7581
H -1.7272 -1.6892 -1.1636
H 1.4684 2.0219 1.5017
C -1.8133 -0.2192 1.1480
H 2.0789 1.4510 -0.7860
C -0.6320 -0.4426 0.2196
H -0.0919 1.5649 2.1805
O 1.2978 0.1231 2.3261
C 0.2688 0.8038 0.1920
C 0.7440 1.2069 1.5830
C 0.9611 0.2274 -2.1648
O -2.8322 0.3400 0.7836
H -0.7116 -0.9024 2.7299
H 2.1086 -0.1577 1.8975
H -0.3271 1.6397 -0.1932
N -1.6430 -0.6919 2.4121
SMILES: NC(=O)[C@H]1C[C@H](F)CC[C@@H]1CO

26
C8H14FNO2
H -1.9968 0.4548 2.3553
H 1.2426 -1.9904 1.1212
C -0.4262 -0.9104 1.9141
H -2.3997 -0.7682 1.1570
H -2.1342 1.4450 0.0615
C -0.7317 0.0940 -0.8547
H -1.4863 -0.6488 -1.1375
H 3.1082 1.2032 0.5652
C -0.5383 1.0202 -2.0514
F 0.4594 -0.0593 2.6183
N 2.2984 0.6124 0.6208
H -1.5114 1.4166 -2.3430
H 0.7041 -1.4039 -1.3284
H -0.7158 -1.6694 2.6400
C -1.6153 -0.0821 1.4870
H 0.9430 0.2671 -2.9922
H 1.8473 0.4520 1.5039
H -0.3192 -2.4116 0.4575
C 0.5362 -0.7140 -0.5013
O -0.0015 0.3658 -3.1778
H -0.5032 1.5838 0.6895
C -1.2555 0.8662 0.3508
C 0.3056 -1.5665 0.7573
H 0.0886 1.8700 -1.7596
O 2.3123 0.4199 -1.6159
C 1.7893 0.1538 -0.5377
SMILES: NC(=O)[C@H]1C[C@@H](F)CC[C@H]1CO

39
C15H21NO2
H -0.8066 1.1678 -2.0459
H 0.6675 2.7216 -0.2965
H -4.1972 3.5131 -0.5813
H -2.6316 5.0075 -1.7851
C -3.1314 3.3420 -0.5241
C -0.8844 3.9518 -1.1141
H 0.9619 -1.6090 -1.8275
H -1.9715 -1.3579 -2.0941
C -0.7363 0.8749 1.1258
H 0.8066 0.4315 -0.3109
H -1.5677 0.3352 1.5867
C -1.5369 -0.5488 -1.5053
H 2.6926 -1.2969 0.0778
H -0.1924 4.6032 -1.6291
C -0.6178 -1.1573 -0.4498
O 2.2820 -3.0743 2.7790
C 0.3433 -2.1484 -1.1049
H 1.9089 -3.5443 -0.5817
O -0.8524 0.2866 -2.4272
H -2.3600 -0.0063 -1.0387
H -1.2626 -1.7146 0.2440
H 1.6309 -0.0955 1.9547
C -2.2538 4.1819 -1.1995
C 1.2239 -2.8538 -0.0852
H -3.3323 1.6226 0.7424
C 1.0579 -0.8376 1.3930
C 2.8072 -2.5646 1.8069
H 0.4428 -1.3760 2.1193
C 0.1613 -0.1254 0.3784
C -0.4009 2.8849 -0.3637
N 4.1493 -2.6310 1.5954
H -0.1523 1.2964 1.9489
H 4.7074 -3.1635 2.2370
H 0.6092 -3.4439 0.5990
H -0.2311 -2.8849 -1.6710
C -1.2730 2.0235 0.3086
H 4.5721 -2.2490 0.7729
C -2.6419 2.2752 0.2229
C 2.0096 -1.8363 0.7430
SMILES: NC(=O)[C@H]1CC[C@H](CO)[C@@H](Cc2ccccc2)C1

39
C15H21NO2
O 2.8585 2.8431 -1.3910
N -3.2385 1.8743 1.8456
C -0.6911 -4.2557 -0.7342
C -0.0922 -3.9927 1.5783
C 0.6038 -2.8293 1.2621
H 0.5243 3.2145 -2.1001
H 0.0461 -2.7490 -2.0697
C 0.0044 -3.0934 -1.0435
H -1.1863 -4.8117 -1.5181
C 1.0802 1.2671 -1.3627
C 1.3756 -1.0861 -0.3977
O -1.2190 2.5756 2.5622
C -0.6570 2.8078 -0.3410
H -0.8021 -0.3531 1.0708
H -0.1223 -4.3393 2.6017
C 0.0438 2.3637 -1.6199
H -1.2802 -5.6145 0.8231
H 1.4563 0.9174 -2.3294
C -0.3003 0.5079 0.6233
H -1.4070 3.5670 -0.5704
H -0.3568 -0.2921 -1.3510
C -1.9028 2.0726 1.6896
H -3.6635 2.1399 2.7150
H 3.5950 3.2157 -0.9048
H -3.7947 1.4451 1.1336
H -0.7016 1.9746 -2.3202
H 3.0163 1.0006 -0.4587
C -0.7428 -4.7088 0.5808
H 0.0511 3.2671 0.3504
C -1.3163 1.6233 0.3662
C 0.6601 -2.3633 -0.0501
H -2.1120 1.2290 -0.2752
H 1.1099 -2.2766 2.0434
H 1.9975 2.1808 0.3767
H 1.9853 -1.2431 -1.2920
C 0.4095 0.0782 -0.6587
H 0.4243 0.8676 1.3582
C 2.2870 1.8009 -0.6066
H 2.0578 -0.8249 0.4139
SMILES: NC(=O)[C@H]1CC[C@@H](CO)[C@@H](Cc2ccccc2)C1